## Enthalpies of isomers, computed (gas phase, 298.15 K, from a machine-learned potential, ±3 kJ/mol)

### C13H18O2S

| isomer | relative enthalpy (kJ/mol) |
| --- | --- |
| CC(C)(C)CC(=O)SCOc1ccccc1 | 0 |
| c1ccc(OC[C@H]2CCCCSCO2)cc1 | 87 |
| CCOc1sccc1C[C@H](C#CO)C(C)C | 258 |

### C14H21Cl

| isomer | relative enthalpy (kJ/mol) |
| --- | --- |
| Cc1ccc([C@H](Cl)CCC(C)(C)C)cc1 | 0 |
| CC(C)(C)CC[C@H](Cl)Cc1ccccc1 | 3 |
| C=C/C(Cl)=C/[C@]12CCCCC[C@@H]1CCC2 | 134 |